## Computed bond lengths and angles (gas phase, atoms numbered as in the SMILES, hydrogens last)

### O=C(O)n1ccc(F)c1

bond	length (Å)
O1=C2	1.200
C2-O3	1.342
C2-N4	1.383
N4:C5	1.383
C5:C6	1.362
C6:C7	1.424
C7-F8	1.331
C7:C9	1.358
C9:N4	1.392

angle	value (degrees)
O1-C2-O3	124.9
O1-C2-N4	124.3
O3-C2-N4	110.8
C2-N4-C5	123.0
C2-N4-C9	127.2
C5-N4-C9	109.9
N4-C5-C6	108.2
C5-C6-C7	106.1
C6-C7-F8	124.4
C6-C7-C9	110.3
F8-C7-C9	125.4
C7-C9-N4	105.6

### O=C(O)n1cccn1

bond	length (Å)
O1=C2	1.192
C2-O3	1.324
C2-N4	1.417
N4:C5	1.360
C5:C6	1.369
C6:C7	1.415
C7:N8	1.321
N8:N4	1.355

angle	value (degrees)
O1-C2-O3	125.8
O1-C2-N4	121.9
O3-C2-N4	112.4
C2-N4-C5	127.3
C2-N4-N8	120.1
C5-N4-N8	112.6
N4-C5-C6	106.3
C5-C6-C7	105.0
C6-C7-N8	111.6
C7-N8-N4	104.5

### O=C(O)n1ccnc1/C=N/O

bond	length (Å)
O1=C2	1.196
C2-O3	1.310
C2-N4	1.441
N4:C5	1.383
C5:C6	1.360
C6:N7	1.371
N7:C8	1.315
C8-C9	1.447
C9=N10	1.275
N10-O11	1.384
C8:N4	1.390

angle	value (degrees)
O1-C2-O3	123.9
O1-C2-N4	118.8
O3-C2-N4	117.3
C2-N4-C5	118.7
C2-N4-C8	135.7
C5-N4-C8	105.6
N4-C5-C6	106.6
C5-C6-N7	110.4
C6-N7-C8	106.1
N7-C8-C9	118.2
N7-C8-N4	111.3
C9-C8-N4	130.5
C8-C9-N10	123.1
C9-N10-O11	112.4